Computed bond lengths and angles (gas phase, atoms numbered as in the SMILES, hydrogens last)

**CONC(=S)NC(=O)O**

bond: length (Å)
- C1-O2: 1.432
- O2-N3: 1.397
- N3-C4: 1.368
- C4=S5: 1.662
- C4-N6: 1.351
- N6-C7: 1.418
- C7=O8: 1.198
- C7-O9: 1.315

angle: value (degrees)
- C1-O2-N3: 109.0
- O2-N3-C4: 117.1
- N3-C4-S5: 118.5
- N3-C4-N6: 113.8
- S5-C4-N6: 127.6
- C4-N6-C7: 131.0
- N6-C7-O8: 118.3
- N6-C7-O9: 117.0
- O8-C7-O9: 124.7

**CCN[C@H]1[C@H]2S[C@](N)(OC)S[C@@H]2SC[C@@H]1[N+](=O)[O-]**

bond: length (Å)
- C1-C2: 1.515
- C2-N3: 1.460
- N3-C4: 1.459
- C4-C5: 1.532
- C5-S6: 1.810
- S6-C7: 1.838
- C7-N8: 1.427
- C7-O9: 1.383
- O9-C10: 1.418
- C7-S11: 1.882
- S11-C12: 1.802
- C12-S13: 1.810
- S13-C14: 1.807
- C14-C15: 1.520
- C15-N16: 1.512
- N16=O17: 1.221
- N16-O18: 1.219
- C15-C4: 1.536
- C12-C5: 1.521

angle: value (degrees)
- C1-C2-N3: 110.2
- C2-N3-C4: 113.5
- N3-C4-C5: 111.5
- N3-C4-C15: 106.9
- C5-C4-C15: 111.2
- C4-C5-S6: 110.9
- C4-C5-C12: 113.1
- S6-C5-C12: 106.8
- C5-S6-C7: 96.6
- S6-C7-N8: 106.5
- S6-C7-O9: 115.2
- S6-C7-S11: 107.1
- N8-C7-O9: 104.2
- N8-C7-S11: 114.4